**Bond strengths of C=CCC1CC1C=C, calculated (gas phase, 298.15 K, machine-learned potential, ±1.9 kJ/mol)**

| bond | radicals formed | bond dissociation enthalpy (kJ/mol) |
| --- | --- | --- |
| C-H | [CH]=CC1CC1CC=C + [H] | 471.8 |
| C-H | [CH]=CCC1CC1C=C + [H] | 469.7 |
| C-C | C=CCC1[CH]C1 + [CH]=C | 465.5 |
| C-H | C=CCC1[CH]C1C=C + [H] | 458.5 |
| C-H | C=[C]CC1CC1C=C + [H] | 456.6 |
| C-H | C=[C]C1CC1CC=C + [H] | 450.9 |
| C-H | C=CC[C]1CC1C=C + [H] | 446.8 |
| C-C | [CH]=C + [CH2]C1CC1C=C | 408.4 |
| C-H | C=CCC1C[C]1C=C + [H] | 403.1 |
| C-C | [CH2]C=C + C=CC1[CH]C1 | 352.0 |
| C-H | C=C[CH]C1CC1C=C + [H] | 350.7 |